A distorted molecule: calculated positions (Å) and forces (eV/Å, ±0.009); atoms in the order of the SMILES, hydrogens last

**OCC[C@@H](O)[C@H](O)CO**

Energy above the relaxed shape: 0.33 eV

atom	x (Å)	y (Å)	z (Å)	Fx (eV/Å)	Fy (eV/Å)	Fz (eV/Å)
O1	-0.39	0.27	-2.47	-0.02	-0.03	0.02
C2	-0.32	-1.08	-1.98	-0.02	0.03	-0.01
C3	-1.06	-1.18	-0.67	-0.01	0.02	-0.01
C4	-0.32	-0.65	0.57	0.05	-0.01	0.13
O5	0.93	-1.30	0.61	0.01	0.02	0.00
C6	-0.22	0.87	0.69	0.23	0.24	-0.85
O7	0.61	1.49	-0.26	-0.04	-0.05	-0.70
C8	0.43	1.33	1.95	-2.55	-2.84	4.18
O9	1.75	0.92	2.10	0.61	0.41	-0.77
H10	0.08	0.32	-3.30	0.02	0.00	-0.02
H11	-0.79	-1.74	-2.71	-0.01	0.00	0.00
H12	0.72	-1.38	-1.85	0.02	-0.01	0.00
H13	-2.03	-0.69	-0.76	0.01	0.00	0.00
H14	-1.25	-2.24	-0.49	0.00	0.02	0.01
H15	-0.93	-0.96	1.43	0.01	0.01	0.01
H16	1.48	-0.82	1.23	-0.02	-0.03	0.00
H17	-1.24	1.26	0.64	0.02	0.02	0.08
H18	0.32	1.21	-1.15	0.07	0.04	-0.05
H19	0.26	2.35	2.16	0.16	1.12	-0.25
H20	-0.13	0.77	2.85	0.90	1.18	-1.75
H21	2.15	1.31	1.32	0.57	-0.13	-0.02

Bond to hydrogen, length, relaxed length, force on H away from its neighbour:
O1–H10 0.96 0.96 0.03
C2–H11 1.09 1.09 0.00
C2–H12 1.09 1.09 0.02
C3–H13 1.09 1.09 -0.01
C3–H14 1.09 1.09 -0.02
C4–H15 1.10 1.10 0.00
O5–H16 0.96 0.96 -0.03
C6–H17 1.09 1.09 -0.02
O7–H18 0.98 0.98 0.01
C8–H19 1.06 1.08 1.01
C8–H20 1.20 1.09 -2.29
O9–H21 0.96 0.96 0.20